**Isomers (computed, isolated molecules, 298.15 K)**

C12H16N4O5 (±4 kJ/mol)

| isomer | ΔH relative to the lowest isomer listed (kJ/mol) |
| --- | --- |
| C[C@H](c1cc(C(N)=O)cc2c1[C@H](NN)OC[C@H]2O)[N+](=O)[O-] | 219 |
| COC(=O)N(CCO)CNc1c(OC)cnc2ncoc12 | 0 |

C11H7N3 (±3 kJ/mol)

| isomer | ΔH relative to the lowest isomer listed (kJ/mol) |
| --- | --- |
| N#Cc1ccc(-c2ccccc2)nn1 | 42 |
| c1ccc2cc3nncnc3cc2c1 | 0 |

C6H11NO (±1.5 kJ/mol)

| isomer | ΔH relative to the lowest isomer listed (kJ/mol) |
| --- | --- |
| C=CN1CCOCC1 | 151 |
| C=C[C@H]1CNCCO1 | 150 |
| O=C[C@H]1CCCCN1 | 68 |
| O=CC1CCNCC1 | 68 |
| O=CN1CCCCC1 | 0 |

C7H11FO2 (±0.8 kJ/mol)

| isomer | ΔH relative to the lowest isomer listed (kJ/mol) |
| --- | --- |
| O=C(O)[C@@H]1CC[C@H](F)CC1 | 0 |
| O=C(O)[C@@H]1CC[C@@H](F)CC1 | 0 |

C12H16N2 (±1 kJ/mol)

| isomer | ΔH relative to the lowest isomer listed (kJ/mol) |
| --- | --- |
| c1ncc2c(n1)[C@H]1CC[C@H]1CCCC2 | 9 |
| c1ncc2c(n1)[C@H]1CC[C@@H]1CCCC2 | 0 |

C7H10N2O2 (±2 kJ/mol)

| isomer | ΔH relative to the lowest isomer listed (kJ/mol) |
| --- | --- |
| CN(C)c1ccc(C(N)=O)o1 | 46 |
| CC(=O)Nc1cocc1CN | 38 |
| CC(=O)Nc1ccc(CN)o1 | 37 |
| Cc1oc(CN)cc1C(N)=O | 0 |

C9H17OP (±0.9 kJ/mol)

| isomer | ΔH relative to the lowest isomer listed (kJ/mol) |
| --- | --- |
| C=C(CO/C=C/CC)P(C)C | 0 |
| C=C(CO/C=C\CC)P(C)C | 0 |

C13H19N3O (±1.1 kJ/mol)

| isomer | ΔH relative to the lowest isomer listed (kJ/mol) |
| --- | --- |
| NN/C(=C\[C@H]1NCCCCO1)c1ccccc1 | 0 |
| NN/C(=C/[C@H]1NCCCCO1)c1ccccc1 | 0 |